**Calculated enthalpies of homolysis (isolated molecules, 298.15 K, some bonds left out, from a machine-learned potential, ±0.5 kcal/mol)**

CSCC#CCC=O:

bond  radicals formed                        enthalpy of homolysis (kcal/mol)
C-S   [CH3] (methyl radical) + O=CCC#CC[S]   75.3
C-S   C[S] + [CH2]C#CCC=O                    61.1
C-C   [CH2]SC + [C]#CCC=O                    116.6
C-C   [C]#CCSC + [CH2]C=O                    116.4
C-C   [CH2]C#CCSC + [CH]=O (formyl radical)  70.7
C-H   [CH2]SCC#CCC=O + [H] (hydrogen atom)   94.6
C-H   CS[CH]C#CCC=O + [H] (hydrogen atom)    83.8
C-H   CSCC#C[CH]C=O + [H] (hydrogen atom)    81.9
C-H   CSCC#CC[C]=O + [H] (hydrogen atom)     89.4

NC1CCN(N)C(=O)C1:

bond  radicals formed                            enthalpy of homolysis (kcal/mol)
C-N   [NH2] (amino radical) + NN1CC[CH]CC1=O     86.6
N-N   NC1CC[N]C(=O)C1 + [NH2] (amino radical)    75.2
N-H   [NH]C1CCN(N)C(=O)C1 + [H] (hydrogen atom)  101.0
C-H   N[C]1CCN(N)C(=O)C1 + [H] (hydrogen atom)   91.3
C-H   NC1[CH]CN(N)C(=O)C1 + [H] (hydrogen atom)  101.1
N-H   [NH]N1CCC(N)CC1=O + [H] (hydrogen atom)    82.9
C-H   NC1[CH]C(=O)N(N)CC1 + [H] (hydrogen atom)  95.7

FC(F)(F)OC(=S)Cc1ccccc1:

bond  radicals formed                                    enthalpy of homolysis (kcal/mol)
C-F   [F] (fluorine atom) + F[C](F)OC(=S)Cc1ccccc1       125.4
C-O   F[C](F)F + [O]C(=S)Cc1ccccc1                       70.2
C-O   [O]C(F)(F)F + S=[C]Cc1ccccc1                       97.1
C-C   FC(F)(F)O[C]=S + [CH2]c1ccccc1 (benzyl radical)    76.9
C-C   [CH2]C(=S)OC(F)(F)F + [c]1ccccc1 (phenyl radical)  89.4
C-H   FC(F)(F)OC(=S)[CH]c1ccccc1 + [H] (hydrogen atom)   80.9
C-H   FC(F)(F)OC(=S)Cc1[c]cccc1 + [H] (hydrogen atom)    113.2
C-H   FC(F)(F)OC(=S)Cc1c[c]ccc1 + [H] (hydrogen atom)    112.9
C-H   FC(F)(F)OC(=S)Cc1cc[c]cc1 + [H] (hydrogen atom)    113.1

O=C(O)C1C2C(CF)C12:

bond  radicals formed                              enthalpy of homolysis (kcal/mol)
C-O   O=[C]C1C2C(CF)C12 + [OH] (hydroxyl radical)  109.9
C-C   O=[C]O + FCC1C2[CH]C21                       94.4
C-C   O=C(O)C1C2[CH]C21 + [CH2]F                   92.8
C-F   [CH2]C1C2C(C(=O)O)C12 + [F] (fluorine atom)  108.6
O-H   [O]C(=O)C1C2C(CF)C12 + [H] (hydrogen atom)   110.4
C-H   O=C(O)[C]1C2C(CF)C12 + [H] (hydrogen atom)   98.1
C-H   O=C(O)C1[C]2C(CF)C21 + [H] (hydrogen atom)   115.3
C-H   O=C(O)C1C2[C](CF)C21 + [H] (hydrogen atom)   99.9
C-H   O=C(O)C1C2C([CH]F)C12 + [H] (hydrogen atom)  97.5

O=C(O)c1csc(F)n1:

bond  radicals formed                            enthalpy of homolysis (kcal/mol)
C-O   O=[C]c1csc(F)n1 + [OH] (hydroxyl radical)  110.4
C-C   O=[C]O + Fc1n[c]cs1                        107.5
C-F   O=C(O)c1cs[c]n1 + [F] (fluorine atom)      123.6
O-H   [O]C(=O)c1csc(F)n1 + [H] (hydrogen atom)   111.3
C-H   O=C(O)c1[c]sc(F)n1 + [H] (hydrogen atom)   121.1

CC(=O)NCCCCCC(C)C:

bond  radicals formed                                enthalpy of homolysis (kcal/mol)
C-C   [CH3] (methyl radical) + CC(C)CCCCCN[C]=O      88.0
C-N   C[C]=O (acetyl radical) + CC(C)CCCCC[NH]       96.3
C-N   CC([NH])=O + [CH2]CCCCC(C)C                    95.6
C-C   [CH2]NC(C)=O + [CH2]CCCC(C)C                   83.0
C-C   [CH2]CNC(C)=O + [CH2]CCC(C)C                   89.5
C-C   [CH2]CCNC(C)=O + [CH2]CC(C)C                   88.5
C-C   [CH2]CCCNC(C)=O + [CH2]C(C)C                   88.4
C-C   [CH2]CCCCNC(C)=O + C[CH]C (isopropyl radical)  86.9
C-C   C[CH]CCCCCNC(C)=O + [CH3] (methyl radical)     87.9
C-H   [CH2]C(=O)NCCCCCC(C)C + [H] (hydrogen atom)    98.4
N-H   CC(=O)[N]CCCCCC(C)C + [H] (hydrogen atom)      107.1
C-H   CC(=O)N[CH]CCCCC(C)C + [H] (hydrogen atom)     93.5
C-H   CC(=O)NC[CH]CCCC(C)C + [H] (hydrogen atom)     99.3
C-H   CC(=O)NCC[CH]CCC(C)C + [H] (hydrogen atom)     98.5
C-H   CC(=O)NCCC[CH]CC(C)C + [H] (hydrogen atom)     97.2
C-H   CC(=O)NCCCC[CH]C(C)C + [H] (hydrogen atom)     98.6
C-H   C[C](C)CCCCCNC(C)=O + [H] (hydrogen atom)      96.5
C-H   [CH2]C(C)CCCCCNC(C)=O + [H] (hydrogen atom)    101.5

CS(=O)(=O)C1CCC(NS(=O)(=O)C2NCCCS2)SC1:

bond  radicals formed                                                   enthalpy of homolysis (kcal/mol)
C-S   [CH3] (methyl radical) + O=[S](=O)C1CCC(NS(=O)(=O)C2NCCCS2)SC1    71.3
C-S   C[S](=O)=O + O=S(=O)(NC1CC[CH]CS1)C1NCCCS1                        69.8
C-S   CS(=O)(=O)C1CCC(N[S](=O)=O)SC1 + [CH]1NCCCS1                      65.7
C-H   [CH2]S(=O)(=O)C1CCC(NS(=O)(=O)C2NCCCS2)SC1 + [H] (hydrogen atom)  104.1
C-H   CS(=O)(=O)[C]1CCC(NS(=O)(=O)C2NCCCS2)SC1 + [H] (hydrogen atom)    96.2
C-H   CS(=O)(=O)C1C[CH]C(NS(=O)(=O)C2NCCCS2)SC1 + [H] (hydrogen atom)   99.5
C-H   CS(=O)(=O)C1CC[C](NS(=O)(=O)C2NCCCS2)SC1 + [H] (hydrogen atom)    92.1
N-H   CS(=O)(=O)C1CCC([N]S(=O)(=O)C2NCCCS2)SC1 + [H] (hydrogen atom)    104.1
C-H   CS(=O)(=O)C1CCC(NS(=O)(=O)[C]2NCCCS2)SC1 + [H] (hydrogen atom)    88.2
N-H   CS(=O)(=O)C1CCC(NS(=O)(=O)C2[N]CCCS2)SC1 + [H] (hydrogen atom)    98.0
C-H   CS(=O)(=O)C1CCC(NS(=O)(=O)C2N[CH]CCS2)SC1 + [H] (hydrogen atom)   93.4
C-H   CS(=O)(=O)C1CCC(NS(=O)(=O)C2NC[CH]CS2)SC1 + [H] (hydrogen atom)   100.1
C-H   CS(=O)(=O)C1CCC(NS(=O)(=O)C2NCC[CH]S2)SC1 + [H] (hydrogen atom)   95.6
C-H   CS(=O)(=O)C1[CH]SC(NS(=O)(=O)C2NCCCS2)CC1 + [H] (hydrogen atom)   95.1

CSc1cnnc(Cl)c1:

bond  radicals formed                           enthalpy of homolysis (kcal/mol)
C-S   [CH3] (methyl radical) + [S]c1cnnc(Cl)c1  72.8
C-S   C[S] + Clc1c[c]cnn1                       86.9
C-Cl  CSc1c[c]nnc1 + [Cl] (chlorine atom)       92.7
C-H   [CH2]Sc1cnnc(Cl)c1 + [H] (hydrogen atom)  95.5
C-H   CSc1[c]nnc(Cl)c1 + [H] (hydrogen atom)    108.9
C-H   CSc1[c]c(Cl)nnc1 + [H] (hydrogen atom)    112.4